## Calculated condensation of the acid with methylamine with CN by substituent (gas phase, 298.15 K, ±2 kJ/mol)

substituent: molecule, product, reaction enthalpy (kJ/mol)
- dihydroxyboryl: C=CN(B(O)O)C(=O)O, C=CN(B(O)O)C(=O)NC + O, -31.5
- 4-methoxyphenyl: C=CN(C(=O)O)c1ccc(OC)cc1, C=CN(C(=O)NC)c1ccc(OC)cc1 + O, -29.3
- chloromethyl: C=CN(CCl)C(=O)O, C=CN(CCl)C(=O)NC + O, -25.7
- 2-hydroxyethyl: C=CN(CCO)C(=O)O, C=CN(CCO)C(=O)NC + O, -23.1
- tert-butyl: C=CN(C(=O)O)C(C)(C)C, C=CN(C(=O)NC)C(C)(C)C + O, -22.8
- methoxymethyl: C=CN(COC)C(=O)O, C=CN(COC)C(=O)NC + O, -16.8
- H: C=CNC(=O)O, C=CNC(=O)NC + O, -15.6